Bonds broken and formed, calculated (gas phase, 298.15 K, bond dissociation enthalpies in kcal/mol, machine-learned potential, ±0.5 kcal/mol)

C#CCOC(=O)NC + hydrogen bromide, Br → CNC(=O)OCBr + acetylene, C#C: ΔH 8.5 kcal/mol
  broken: C-C in C#CCOC(=O)NC 120.8, Br-H in hydrogen bromide, Br 87.2
  formed: C-Br in CNC(=O)OCBr 66.3, C-H in acetylene, C#C 133.2